Conformers (computed, isolated molecules, atoms numbered as in the SMILES, hydrogens last, machine-learned potential, ±0.004 eV)

COC(=O)[C@@]1(C(=O)C[C@H]2CCNCO2)CCCC[C@@H]2C[C@H]21

conformer  shape                                                                                                         energy above the lowest (eV)
1          C1-O2-C3-O4 2°; O2-C3-C5-C6 66°; C3-C5-C6-O7 -162°; C5-C6-C8-C9 69°; C6-C8-C9-C10 68°; C8 on C9 equatorial    0.000
2          C1-O2-C3-O4 1°; O2-C3-C5-C6 25°; C3-C5-C6-O7 88°; C5-C6-C8-C9 163°; C6-C8-C9-C10 -53°; C8 on C9 equatorial    0.041
3          C1-O2-C3-O4 -1°; O2-C3-C5-C6 -114°; C3-C5-C6-O7 89°; C5-C6-C8-C9 178°; C6-C8-C9-C10 71°; C8 on C9 equatorial  0.127
4          C1-O2-C3-O4 1°; O2-C3-C5-C6 -35°; C3-C5-C6-O7 103°; C5-C6-C8-C9 79°; C6-C8-C9-C10 168°; C8 on C9 equatorial   0.172
5          C1-O2-C3-O4 0°; O2-C3-C5-C6 55°; C3-C5-C6-O7 -139°; C5-C6-C8-C9 137°; C6-C8-C9-C10 173°                       0.201

COC(=O)[C@@]1(C(=O)O)C[C@@](N)(OC)CCCC[C@H]1F

conformer  shape                                                                                                                         energy above the lowest (eV)
1          C1-O2-C3-O4 -5°; O2-C3-C5-C6 152°; C3-C5-C6-O7 -162°; C5-C6-O8-H23 -10°; C9-C10-N11-H26 175°; hydrogen bond O8-H···O4 1.65 Å  0.000
2          C1-O2-C3-O4 -1°; O2-C3-C5-C6 27°; C3-C5-C6-O7 67°; C5-C6-O8-H23 -179°; C9-C10-N11-H26 179°                                    0.030
3          C1-O2-C3-O4 -1°; O2-C3-C5-C6 58°; C3-C5-C6-O7 -136°; C5-C6-O8-H23 -179°; C9-C10-N11-H26 22°                                   0.044
4          C1-O2-C3-O4 -1°; O2-C3-C5-C6 12°; C3-C5-C6-O7 98°; C5-C6-O8-H23 7°; C9-C10-N11-H26 -178°                                      0.097
5          C1-O2-C3-O4 0°; O2-C3-C5-C6 56°; C3-C5-C6-O7 65°; C5-C6-O8-H23 179°; C9-C10-N11-H26 178°                                      0.112